**Acidities, calculated (isolated molecules, 298.15 K, ±0.4 kcal/mol)**

NCC1COOO1

ion formed,atom,deprotonation enthalpy (kcal/mol)
[NH-]CC1COOO1,N,383.1

Nc1ccc(C2COOO2)cc1

ion formed,atom,deprotonation enthalpy (kcal/mol)
[NH-]c1ccc(C2COOO2)cc1,N,356.4

O=C(O)CC1COOO1

ion formed,atom,deprotonation enthalpy (kcal/mol)
O=C([O-])CC1COOO1,O,332.5
O=C(O)[CH-]C1COOO1,C,350.3

OC1COOO1

ion formed,atom,deprotonation enthalpy (kcal/mol)
[O-]C1COOO1,O,351.5

OCC1COOO1

ion formed,atom,deprotonation enthalpy (kcal/mol)
[O-]CC1COOO1,O,364.2